**Tautomers, calculated (isolated molecules, 298.15 K, ±2 kJ/mol)**

| tautomer A | tautomer B | ΔH (A to B) (kJ/mol) | ΔG (A to B) (kJ/mol) |
| --- | --- | --- | --- |
| CC(=O)c1cc(C(C)C)cc(C)n1 | C=C1C=C(C(C)C)C=C(C(=C)O)N1 | 146.6 | 150.9 |
| CC(=O)c1cc(C(C)C)cc(C)n1 | C=C1C=C(C(C)C)C=C(C(C)=O)N1 | 83.6 | 86.3 |
| CC(=O)c1cc(C)nc(CO)c1 | C=C1C=C(C(C)=O)C=C(CO)N1 | 88.6 | 89.7 |
| CC(=O)c1cc(C)nc(CO)c1 | C=C1C=C(C(=C)O)C=C(CO)N1 | 138.9 | 141.7 |
| CC(=O)c1cc(C)nc(CO)c1 | C=C(O)c1cc(C)nc(CO)c1 | 45.9 | 47.3 |
| CC(=O)c1cc(C2CC2)cc(-c2ccccc2)n1 | C=C(O)c1cc(C2CC2)cc(-c2ccccc2)n1 | 35.8 | 38.6 |
| CC(=O)c1cc(C=O)cc(N)n1 | C=C(O)c1cc(C=O)cc(=N)[nH]1 | 105.3 | 107.7 |
| CC(=O)c1cc(C=O)cc(N)n1 | CC(=O)c1cc(C=O)cc(=N)[nH]1 | 49.2 | 49.8 |
| CC(=O)c1cc(C=O)cc(N)n1 | C=C(O)c1cc(C=O)cc(N)n1 | 35.0 | 38.0 |